Distorted molecules: calculated positions (Å), displacements from the relaxed shape (Å), forces (eV/Å, ±0.009) and work on the way back, half of force times distance (eV); atoms in the order of the SMILES, hydrogens last

## C=CC/C=C\C=N/B(O)O

atom x y z dx dy dz Fx Fy Fz work
C1 -1.06 3.10 2.43 0.00 0.00 0.00 0.13 -0.01 -0.12 0.00
C2 -0.76 1.88 1.96 0.00 0.00 0.00 0.66 -0.58 0.08 0.00
C3 0.49 1.52 1.15 0.05 -0.06 0.04 -3.14 4.27 -2.63 0.26
C4 0.01 1.12 -0.25 0.00 0.00 0.00 0.56 -0.48 0.77 0.00
C5 0.16 -0.10 -0.79 0.00 0.00 0.00 -0.08 0.02 -0.13 0.00
C6 0.79 -1.25 -0.13 0.00 0.00 0.00 -0.02 0.02 -0.04 0.00
N7 0.89 -2.41 -0.62 0.00 0.00 0.00 0.00 0.00 0.00 0.00
B8 0.44 -2.87 -1.91 0.00 0.00 0.00 0.01 0.00 -0.03 0.00
O9 1.16 -2.56 -3.03 0.00 0.00 0.00 0.00 0.01 0.04 0.00
O10 -0.65 -3.68 -2.04 0.00 0.00 0.00 -0.01 0.00 0.03 0.00
H11 -1.94 3.26 3.03 0.00 0.00 0.00 -0.05 0.00 -0.08 0.00
H12 -0.43 3.95 2.21 0.00 0.00 0.00 0.02 -0.01 0.04 0.00
H13 -1.41 1.04 2.19 0.00 0.00 0.00 -0.08 0.03 0.02 0.00
H14 1.04 2.49 1.01 0.00 0.00 0.00 -0.08 -0.89 0.29 0.00
H15 1.06 0.83 1.60 0.00 0.00 0.00 2.00 -2.45 1.57 0.00
H16 -0.49 1.87 -0.85 0.00 0.00 0.00 0.06 0.11 0.22 0.00
H17 -0.21 -0.28 -1.79 0.00 0.00 0.00 0.00 -0.03 -0.01 0.00
H18 1.20 -1.08 0.87 0.00 0.00 0.00 0.01 -0.01 0.02 0.00
H19 0.82 -3.01 -3.80 0.00 0.00 0.00 -0.01 -0.02 -0.02 0.00
H20 -1.05 -3.88 -1.20 0.00 0.00 0.00 0.01 0.00 -0.02 0.00

Sum of the work: 0.26 eV. Energy above the relaxed shape: 0.24 eV

## C/N=C(\CCC(C)=O)C(F)(F)F

atom x y z dx dy dz Fx Fy Fz work
C1 -1.07 1.13 2.45 -0.03 -0.03 0.00 0.96 0.55 -0.93 0.02
N2 -1.60 0.07 1.65 -0.03 -0.01 0.01 0.02 -0.97 -1.69 0.00
C3 -1.31 0.00 0.39 0.01 -0.05 -0.01 0.65 2.45 2.24 0.07
C4 -0.48 1.04 -0.39 0.06 0.00 0.04 -2.07 -1.81 -1.81 0.10
C5 0.66 0.40 -1.15 0.05 -0.01 0.07 -3.55 -0.21 -2.37 0.17
C6 1.62 -0.22 -0.32 -0.04 0.00 0.01 2.95 -3.29 -8.34 0.10
C7 2.67 -1.10 -1.00 0.04 0.05 0.00 -0.67 -0.69 -1.17 0.03
O8 1.75 0.03 0.76 0.05 0.00 -0.09 0.61 2.39 11.19 0.49
C9 -1.85 -1.15 -0.40 0.03 0.00 -0.05 -1.45 0.46 1.78 0.07
F10 -2.34 -0.72 -1.54 -0.01 0.06 0.02 -0.18 -0.12 -0.93 0.01
F11 -2.84 -1.76 0.28 0.01 0.01 -0.01 0.41 -0.11 -0.59 0.00
F12 -0.89 -2.01 -0.62 0.01 0.05 -0.05 0.72 -1.19 -0.59 0.01
H13 -1.26 0.98 3.48 0.10 -0.05 0.01 -0.82 -0.12 0.89 0.03
H14 0.02 1.17 2.40 -0.03 0.01 -0.01 0.37 -0.14 -0.34 0.00
H15 -1.40 2.11 2.10 0.00 -0.02 0.00 -0.31 0.06 0.23 0.00
H16 -1.17 1.49 -1.15 0.06 -0.02 -0.02 0.48 -0.29 0.53 -0.01
H17 -0.16 1.82 0.21 -0.02 0.01 -0.02 0.68 1.14 1.31 0.01
H18 1.14 1.12 -1.75 0.03 -0.07 0.06 0.91 1.11 -0.73 0.05
H19 0.29 -0.33 -1.92 0.04 -0.01 0.03 0.17 0.52 0.66 -0.01
H20 2.13 -2.02 -1.33 0.04 0.03 -0.03 0.45 0.41 -0.01 -0.02
H21 3.03 -0.60 -1.95 -0.01 0.10 -0.05 -0.08 -0.70 1.31 0.07
H22 3.43 -1.43 -0.27 0.01 -0.02 0.04 -0.24 0.55 -0.65 0.02

Sum of the work: 1.22 eV. Energy above the relaxed shape: 1.22 eV

## COOc1ccc(S)cc1

atom x y z dx dy dz Fx Fy Fz work
C1 -1.74 2.39 -1.38 -0.02 -0.02 0.02 1.99 1.31 -0.97 0.04
O2 -1.98 1.83 -0.12 -0.03 0.01 0.00 0.21 -0.11 0.27 0.00
O3 -1.92 0.41 -0.32 0.02 0.01 0.03 -0.13 -0.39 0.03 0.00
C4 -0.71 -0.14 0.04 0.02 0.00 0.02 -2.75 -1.19 -1.54 0.04
C5 0.29 0.54 0.59 -0.01 -0.03 -0.01 1.74 3.65 1.37 0.07
C6 1.48 -0.08 0.91 0.00 0.01 -0.01 0.94 -0.30 0.39 0.00
C7 1.60 -1.44 0.70 -0.02 0.02 0.01 0.83 -0.81 -0.16 0.02
S8 3.13 -2.31 1.06 0.00 0.00 0.00 -0.22 0.19 -0.14 0.00
C9 0.58 -2.16 0.09 0.02 0.00 -0.02 -1.34 2.30 0.35 0.02
C10 -0.62 -1.50 -0.24 -0.01 0.00 -0.01 0.86 -0.85 0.15 0.01
H11 -0.69 2.12 -1.79 0.05 -0.01 -0.01 -1.74 0.32 0.73 0.05
H12 -1.75 3.51 -1.22 0.01 0.03 -0.01 -0.11 -1.31 -0.08 0.02
H13 -2.50 2.12 -2.11 0.00 0.00 -0.01 -0.06 -0.09 0.08 0.00
H14 0.22 1.65 0.77 0.03 0.02 -0.03 -0.15 -1.33 -0.24 0.01
H15 2.33 0.46 1.34 0.02 0.00 -0.01 -0.48 -0.08 -0.21 0.00
H16 3.10 -2.13 2.38 -0.01 -0.02 0.00 0.02 0.01 0.16 0.00
H17 0.65 -3.19 -0.05 -0.01 0.03 0.01 0.27 -1.74 -0.32 0.03
H18 -1.44 -2.07 -0.68 -0.01 -0.03 0.01 0.14 0.43 0.11 0.01

Sum of the work: 0.33 eV. Energy above the relaxed shape: 0.36 eV

## CSC/C(=N\O)N(C)C

atom x y z dx dy dz Fx Fy Fz work
C1 1.09 -2.44 -0.87 0.00 0.00 0.00 0.03 0.01 0.01 0.00
S2 2.07 -1.10 -0.17 0.00 0.00 0.00 0.00 -0.02 -0.01 0.00
C3 1.22 0.34 -0.88 0.00 0.00 0.00 -0.01 0.01 0.01 0.00
C4 -0.19 0.49 -0.42 0.00 0.00 0.00 0.05 -0.02 -0.04 0.00
N5 -1.21 0.06 -1.08 0.00 0.00 0.00 -0.01 0.01 0.00 0.00
O6 -0.82 -0.49 -2.33 0.00 0.00 0.00 0.01 0.00 0.02 0.00
N7 -0.44 1.20 0.74 0.00 0.00 0.00 0.08 -0.06 0.20 0.00
C8 0.47 1.05 1.86 0.00 0.00 0.00 -0.35 -1.98 0.87 0.00
C9 -1.83 1.27 1.15 0.00 0.00 0.00 -0.01 0.03 0.02 0.00
H10 0.05 -2.34 -0.57 0.00 0.00 0.00 -0.02 0.00 0.01 0.00
H11 1.16 -2.45 -1.95 0.00 0.00 0.00 0.00 0.00 -0.01 0.00
H12 1.50 -3.36 -0.45 0.00 0.00 0.00 0.00 0.00 0.00 0.00
H13 1.24 0.27 -1.97 0.00 0.00 0.00 0.00 0.00 -0.01 0.00
H14 1.81 1.21 -0.58 0.00 0.00 0.00 0.00 0.00 0.00 0.00
H15 -1.68 -0.69 -2.72 0.00 0.00 0.00 -0.01 0.00 0.00 0.00
H16 0.27 1.85 2.57 0.00 0.00 0.00 -0.04 -0.07 0.07 0.00
H17 1.51 1.13 1.54 0.00 0.00 0.00 -0.02 -0.11 0.04 0.00
H18 0.34 -0.01 2.42 -0.01 -0.10 0.05 0.30 2.22 -1.14 0.14
H19 -2.44 1.63 0.33 0.00 0.00 0.00 0.00 0.01 -0.01 0.00
H20 -2.23 0.30 1.46 0.00 0.00 0.00 0.02 0.00 0.00 0.00
H21 -1.90 1.97 1.99 0.00 0.00 0.00 0.00 -0.01 -0.01 0.00

Sum of the work: 0.14 eV. Energy above the relaxed shape: 0.15 eV

## CC(=O)N/N=C/C=C\[Si](C)(C)C

atom x y z dx dy dz Fx Fy Fz work
C1 -3.54 -0.52 -3.56 0.01 -0.01 -0.03 -0.90 0.97 1.44 0.03
C2 -3.02 0.84 -3.07 0.00 0.02 0.01 0.68 -2.75 0.18 0.03
O3 -3.36 1.88 -3.51 0.02 -0.01 0.01 -0.79 2.16 -0.79 0.02
N4 -2.07 0.78 -2.08 -0.02 0.00 0.02 0.13 -1.03 0.22 0.00
N5 -1.60 -0.41 -1.57 0.00 -0.03 0.00 -0.78 1.03 -0.59 0.02
C6 -0.72 -0.30 -0.66 -0.03 -0.02 0.01 1.22 0.13 0.68 0.02
C7 -0.15 -1.50 -0.07 0.00 -0.02 -0.01 0.11 -0.19 0.45 0.00
C8 0.80 -1.49 0.90 0.00 0.01 0.01 -0.08 -0.75 -0.05 0.00
Si9 1.69 -0.06 1.72 0.01 -0.01 0.03 -0.20 0.29 -0.27 0.01
C10 2.88 -0.77 2.96 0.00 0.00 0.03 -0.59 0.40 -1.31 0.02
C11 2.64 0.92 0.42 0.01 -0.01 0.01 -1.00 -0.28 0.70 0.00
C12 0.45 1.06 2.59 -0.02 0.00 0.02 0.19 -0.15 0.09 0.00
H13 -2.78 -1.13 -3.93 -0.03 0.00 0.00 1.07 -0.63 -0.55 0.02
H14 -4.31 -0.34 -4.29 -0.01 -0.01 0.01 -0.16 0.07 -0.23 0.00
H15 -3.96 -1.04 -2.69 0.03 0.01 0.00 0.01 0.09 -0.28 0.00
H16 -1.69 1.66 -1.78 0.00 -0.01 0.01 0.23 0.38 0.23 0.00
H17 -0.28 0.66 -0.31 0.03 -0.03 0.04 -0.57 -0.37 -0.37 0.01
H18 -0.57 -2.44 -0.43 0.02 -0.03 0.01 0.08 0.19 0.00 0.00
H19 1.10 -2.50 1.26 0.01 -0.01 0.02 -0.18 0.66 -0.26 0.01
H20 2.37 -1.35 3.67 0.02 0.00 -0.02 -0.54 -0.55 1.06 0.02
H21 3.42 0.03 3.40 -0.01 0.01 -0.04 0.55 0.66 0.70 0.01
H22 3.58 -1.41 2.46 -0.02 0.02 0.01 0.61 -0.49 -0.40 0.01
H23 3.21 1.69 0.89 0.01 -0.04 0.00 0.44 0.83 0.46 0.01
H24 3.33 0.31 -0.10 0.00 0.02 0.03 0.83 -0.92 -0.62 0.02
H25 2.01 1.37 -0.33 0.04 -0.02 0.00 -0.37 0.26 -0.27 0.01
H26 0.95 1.88 3.12 -0.04 0.02 0.03 0.00 -0.10 -0.05 0.00
H27 -0.14 0.50 3.32 -0.03 0.00 0.01 0.07 0.13 -0.19 0.00
H28 -0.24 1.52 1.87 0.01 0.00 -0.02 -0.06 -0.05 0.04 0.00

Sum of the work: 0.27 eV. Energy above the relaxed shape: 0.26 eV